Calculated enthalpies of isomers of C7H13FN2O2 (gas phase, 298.15 K, from a machine-learned potential, ±0.9 kJ/mol)

| isomer | enthalpy above the lowest of these (kJ/mol) |
| --- | --- |
| N[C@@]1(C(=O)CO)CC[C@H](F)CN1 | 0 |
| N[C@@]1(C(=O)CO)CC[C@@H](F)CN1 | 7 |